# Calculated conformers of O=C(/C=C\[C@@H](O)c1ccccc1)c1ccco1 (gas phase, atoms numbered as in the SMILES, hydrogens last, machine-learned potential, ±0.4 kJ/mol)

{"conformer": "1", "shape": "O1-C2-C3-C4 -21°; C3-C4-C5-O6 75°; C4-C5-O6-H21 -71°; C4-C5-C7-C8 64°; O1-C2-C13-C14 1°; hydrogen bond O6-H···O1 1.99 Å", "relative_energy_kj_per_mol": 0.0}
{"conformer": "2", "shape": "O1-C2-C3-C4 12°; C3-C4-C5-O6 143°; C4-C5-O6-H21 175°; C4-C5-C7-C8 100°; O1-C2-C13-C14 0°", "relative_energy_kj_per_mol": 3.8}
{"conformer": "3", "shape": "O1-C2-C3-C4 12°; C3-C4-C5-O6 144°; C4-C5-O6-H21 173°; C4-C5-C7-C8 103°; O1-C2-C13-C14 -1°", "relative_energy_kj_per_mol": 3.9}
{"conformer": "4", "shape": "O1-C2-C3-C4 9°; C3-C4-C5-O6 146°; C4-C5-O6-H21 175°; C4-C5-C7-C8 104°; O1-C2-C13-C14 -1°", "relative_energy_kj_per_mol": 4.0}